## Conformers, computed (gas phase, atoms numbered as in the SMILES, hydrogens last, from a machine-learned potential, ±0.4 kJ/mol)

### COC(=O)OC(=O)CC(C)(C)c1ccccc1SC

conformer  shape                                                                                      ΔE (kJ/mol)
1          C1-O2-C3-O4 1°; O2-C3-O5-C6 32°; C3-O5-C6-O7 29°; O5-C6-C8-C9 96°; C6-C8-C9-C10 -171°      0.0
2          C1-O2-C3-O4 -2°; O2-C3-O5-C6 140°; C3-O5-C6-O7 -27°; O5-C6-C8-C9 177°; C6-C8-C9-C10 -70°   2.2
3          C1-O2-C3-O4 4°; O2-C3-O5-C6 86°; C3-O5-C6-O7 -3°; O5-C6-C8-C9 -69°; C6-C8-C9-C10 83°       2.5
4          C1-O2-C3-O4 4°; O2-C3-O5-C6 68°; C3-O5-C6-O7 13°; O5-C6-C8-C9 103°; C6-C8-C9-C10 -169°     3.1
5          C1-O2-C3-O4 -2°; O2-C3-O5-C6 165°; C3-O5-C6-O7 145°; O5-C6-C8-C9 -145°; C6-C8-C9-C10 171°  10.6

### COC(=O)c1ccc(F)c2c1N(C(F)F)CC2

conformer  shape                                                     ΔE (kJ/mol)
1          C1-O2-C3-O4 -1°; O2-C3-C5-C6 -7°; C11-N12-C13-F14 74°     0.0
2          C1-O2-C3-O4 1°; O2-C3-C5-C6 26°; C11-N12-C13-F14 61°      2.1
3          C1-O2-C3-O4 1°; O2-C3-C5-C6 174°; C11-N12-C13-F14 -79°    3.4
4          C1-O2-C3-O4 1°; O2-C3-C5-C6 -147°; C11-N12-C13-F14 -170°  9.8